Calculated bond dissociation enthalpies (isolated molecules, 298.15 K, some bonds left out, ±2 kJ/mol)

C#Cc1c(CN)c(N=CC2SC2S)cc(C(=O)O)c1NO:

bond: radicals formed | bond dissociation enthalpy (kJ/mol)
C-C: [C]#C + NCc1[c]c(NO)c(C(=O)O)cc1N=CC1SC1S | 578
C-H: [C]#Cc1c(CN)c(N=CC2SC2S)cc(C(=O)O)c1NO + hydrogen atom, [H] | 496
C-H: C#Cc1c(CN)c(N=CC2SC2S)[c]c(C(=O)O)c1NO + hydrogen atom, [H] | 472
C-O: C#Cc1c(CN)c(N=CC2SC2S)cc([C]=O)c1NO + hydroxyl radical, [OH] | 455
C-C: C#Cc1c(NO)[c]cc(N=CC2SC2S)c1CN + O=[C]O | 448
N-H: C#Cc1c(C[NH])c(N=CC2SC2S)cc(C(=O)O)c1NO + hydrogen atom, [H] | 423
C-C: C#Cc1[c]c(N=CC2SC2S)cc(C(=O)O)c1NO + [CH2]N | 416
C-H: C#Cc1c(CN)c(N=[C]C2SC2S)cc(C(=O)O)c1NO + hydrogen atom, [H] | 415
C-H: C#Cc1c(CN)c(N=CC2S[C]2S)cc(C(=O)O)c1NO + hydrogen atom, [H] | 399
C-N: C#Cc1c(CN)[c]cc(C(=O)O)c1NO + [N]=CC1SC1S | 392
C-C: [CH]=Nc1cc(C(=O)O)c(NO)c(C#C)c1CN + SC1[CH]S1 | 387
C-H: C#Cc1c(CN)c(N=C[C]2SC2S)cc(C(=O)O)c1NO + hydrogen atom, [H] | 373
C-N: C#Cc1[c]c(C(=O)O)cc(N=CC2SC2S)c1CN + [NH]O | 366
S-H: C#Cc1c(CN)c(N=CC2SC2[S])cc(C(=O)O)c1NO + hydrogen atom, [H] | 353
N-H: C#Cc1c(CN)c(N=CC2SC2S)cc(C(=O)O)c1[N]O + hydrogen atom, [H] | 347
C-H: C#Cc1c([CH]N)c(N=CC2SC2S)cc(C(=O)O)c1NO + hydrogen atom, [H] | 323
O-H: C#Cc1c(CN)c(N=CC2SC2S)cc(C(=O)O)c1N[O] + hydrogen atom, [H] | 313
C-S: C#Cc1c(CN)c(N=CC2[CH]S2)cc(C(=O)O)c1NO + sulfanyl radical, [SH] | 311
C-N: C#Cc1c([CH2])c(N=CC2SC2S)cc(C(=O)O)c1NO + amino radical, [NH2] | 302
N-O: C#Cc1c([NH])c(C(=O)O)cc(N=CC2SC2S)c1CN + hydroxyl radical, [OH] | 211

COc1cccc(C(=O)CCl)c1:

C-H: COc1[c]ccc(C(=O)CCl)c1 + hydrogen atom, [H] | 475
C-H: COc1c[c]cc(C(=O)CCl)c1 + hydrogen atom, [H] | 473
C-H: COc1cc[c]c(C(=O)CCl)c1 + hydrogen atom, [H] | 472
C-H: COc1[c]c(C(=O)CCl)ccc1 + hydrogen atom, [H] | 470
C-O: methoxy radical, C[O] + O=C(CCl)c1c[c]ccc1 | 430
C-H: [CH2]Oc1cccc(C(=O)CCl)c1 + hydrogen atom, [H] | 411
C-C: COc1c[c]ccc1 + O=[C]CCl | 409
C-H: COc1cccc(C(=O)[CH]Cl)c1 + hydrogen atom, [H] | 377
C-C: COc1cccc([C]=O)c1 + [CH2]Cl | 333
C-Cl: [CH2]C(=O)c1cccc(OC)c1 + chlorine atom, [Cl] | 316
C-O: methyl radical, [CH3] + [O]c1cccc(C(=O)CCl)c1 | 280

CCCC(=O)OCF:

C-F: [CH2]OC(=O)CCC + fluorine atom, [F] | 481
C-H: [CH2]CCC(=O)OCF + hydrogen atom, [H] | 426
C-H: CCCC(=O)O[CH]F + hydrogen atom, [H] | 425
C-H: C[CH]CC(=O)OCF + hydrogen atom, [H] | 415
C-O: CCC[C]=O + [O]CF | 397
C-C: [CH2]CC + O=[C]OCF | 394
C-H: CC[CH]C(=O)OCF + hydrogen atom, [H] | 393
C-O: CCCC([O])=O + [CH2]F | 393
C-C: methyl radical, [CH3] + [CH2]CC(=O)OCF | 376
C-C: ethyl radical, [CH2]C + [CH2]C(=O)OCF | 359

N#CC1CCN(CO)CC1:

C-C: [C]#N + OCN1CC[CH]CC1 | 503
O-H: N#CC1CCN(C[O])CC1 + hydrogen atom, [H] | 439
C-H: N#CC1[CH]CN(CO)CC1 + hydrogen atom, [H] | 426
C-H: N#CC1CCN([CH]O)CC1 + hydrogen atom, [H] | 393
C-H: N#CC1C[CH]N(CO)CC1 + hydrogen atom, [H] | 383
C-H: N#C[C]1CCN(CO)CC1 + hydrogen atom, [H] | 380
C-O: [CH2]N1CCC(C#N)CC1 + hydroxyl radical, [OH] | 379
C-N: N#CC1CC[N]CC1 + [CH2]O | 346

C=C(C)CC(C)c1nc(N(C)CNC(C)=O)ncc1S(C)(=O)=O:

C-H: [CH]=C(C)CC(C)c1nc(N(C)CNC(C)=O)ncc1S(C)(=O)=O + hydrogen atom, [H] | 468
N-H: C=C(C)CC(C)c1nc(N(C)C[N]C(C)=O)ncc1S(C)(=O)=O + hydrogen atom, [H] | 460
C-N: C=C(C)CC(C)c1n[c]ncc1S(C)(=O)=O + C[N]CNC(C)=O | 454
C-H: C=C(C)CC(C)c1nc(N(C)CNC(C)=O)n[c]c1S(C)(=O)=O + hydrogen atom, [H] | 452
C-H: [CH2]S(=O)(=O)c1cnc(N(C)CNC(C)=O)nc1C(C)CC(=C)C + hydrogen atom, [H] | 434
C-H: [CH2]C(CC(=C)C)c1nc(N(C)CNC(C)=O)ncc1S(C)(=O)=O + hydrogen atom, [H] | 427
C-C: C=[C]CC(C)c1nc(N(C)CNC(C)=O)ncc1S(C)(=O)=O + methyl radical, [CH3] | 420
C-C: C=[C]C + [CH2]C(C)c1nc(N(C)CNC(C)=O)ncc1S(C)(=O)=O | 420
C-C: C=C(C)C[CH]C + CC(=O)NCN(C)c1n[c]c(S(C)(=O)=O)cn1 | 418
C-N: C=C(C)CC(C)c1nc(N(C)C[NH])ncc1S(C)(=O)=O + acetyl radical, C[C]=O | 414
C-H: [CH2]C(=O)NCN(C)c1ncc(S(C)(=O)=O)c(C(C)CC(=C)C)n1 + hydrogen atom, [H] | 412
C-H: C=C(C)C[C](C)c1nc(N(C)CNC(C)=O)ncc1S(C)(=O)=O + hydrogen atom, [H] | 400
C-H: [CH2]N(CNC(C)=O)c1ncc(S(C)(=O)=O)c(C(C)CC(=C)C)n1 + hydrogen atom, [H] | 391
C-N: C=C(C)CC(C)c1nc([N]CNC(C)=O)ncc1S(C)(=O)=O + methyl radical, [CH3] | 384
C-N: [CH2]N(C)c1ncc(S(C)(=O)=O)c(C(C)CC(=C)C)n1 + CC([NH])=O | 381
C-H: C=C(C)CC(C)c1nc(N(C)[CH]NC(C)=O)ncc1S(C)(=O)=O + hydrogen atom, [H] | 380
C-C: C=C(C)CC(C)c1nc(N(C)CN[C]=O)ncc1S(C)(=O)=O + methyl radical, [CH3] | 374
C-H: [CH2]C(=C)CC(C)c1nc(N(C)CNC(C)=O)ncc1S(C)(=O)=O + hydrogen atom, [H] | 369
C-H: C=C(C)[CH]C(C)c1nc(N(C)CNC(C)=O)ncc1S(C)(=O)=O + hydrogen atom, [H] | 362
C-N: C=C(C)CC(C)c1nc([N]C)ncc1S(C)(=O)=O + [CH2]NC(C)=O | 357
C-S: C=C(C)CC(C)c1[c]cnc(N(C)CNC(C)=O)n1 + C[S](=O)=O | 356
C-C: C=C(C)C[CH]c1nc(N(C)CNC(C)=O)ncc1S(C)(=O)=O + methyl radical, [CH3] | 337
C-S: C=C(C)CC(C)c1nc(N(C)CNC(C)=O)ncc1[S](=O)=O + methyl radical, [CH3] | 301
C-C: [CH2]C(=C)C + C[CH]c1nc(N(C)CNC(C)=O)ncc1S(C)(=O)=O | 277

CS(=O)(=O)COCN:

C-H: [CH2]S(=O)(=O)COCN + hydrogen atom, [H] | 435
N-H: CS(=O)(=O)COC[NH] + hydrogen atom, [H] | 426
C-H: CS(=O)(=O)[CH]OCN + hydrogen atom, [H] | 400
C-H: CS(=O)(=O)CO[CH]N + hydrogen atom, [H] | 397
C-N: [CH2]OCS(C)(=O)=O + amino radical, [NH2] | 377
C-O: CS(=O)(=O)C[O] + [CH2]N | 364
C-O: [CH2]S(C)(=O)=O + NC[O] | 363
C-S: methyl radical, [CH3] + NCOC[S](=O)=O | 294
C-S: C[S](=O)=O + [CH2]OCN | 281

O=S(=O)(CS)NCCl:

N-H: O=S(=O)(CS)[N]CCl + hydrogen atom, [H] | 448
C-H: O=S(=O)(CS)N[CH]Cl + hydrogen atom, [H] | 406
C-H: O=S(=O)([CH]S)NCCl + hydrogen atom, [H] | 390
C-N: [NH]S(=O)(=O)CS + [CH2]Cl | 378
S-H: O=S(=O)(C[S])NCCl + hydrogen atom, [H] | 371
C-Cl: [CH2]NS(=O)(=O)CS + chlorine atom, [Cl] | 339
C-S: [CH2]S(=O)(=O)NCCl + sulfanyl radical, [SH] | 322
N-S: O=[S](=O)CS + [NH]CCl | 321
C-S: O=[S](=O)NCCl + [CH2]S | 290

COc1cccc(C(=O)OCC(C)C)c1:

C-H: COc1cc[c]c(C(=O)OCC(C)C)c1 + hydrogen atom, [H] | 479
C-H: COc1[c]c(C(=O)OCC(C)C)ccc1 + hydrogen atom, [H] | 476
C-H: COc1[c]ccc(C(=O)OCC(C)C)c1 + hydrogen atom, [H] | 474
C-H: COc1c[c]cc(C(=O)OCC(C)C)c1 + hydrogen atom, [H] | 472
C-C: COc1c[c]ccc1 + CC(C)CO[C]=O | 450
C-O: methoxy radical, C[O] + CC(C)COC(=O)c1c[c]ccc1 | 428
C-H: [CH2]C(C)COC(=O)c1cccc(OC)c1 + hydrogen atom, [H] | 426
C-O: COc1cccc([C]=O)c1 + CC(C)C[O] | 420
C-H: [CH2]Oc1cccc(C(=O)OCC(C)C)c1 + hydrogen atom, [H] | 410
C-H: COc1cccc(C(=O)O[CH]C(C)C)c1 + hydrogen atom, [H] | 410
C-H: COc1cccc(C(=O)OC[C](C)C)c1 + hydrogen atom, [H] | 408
C-O: COc1cccc(C([O])=O)c1 + [CH2]C(C)C | 378
C-C: C[CH]COC(=O)c1cccc(OC)c1 + methyl radical, [CH3] | 375
C-C: [CH2]OC(=O)c1cccc(OC)c1 + isopropyl radical, C[CH]C | 369
C-O: methyl radical, [CH3] + CC(C)COC(=O)c1cccc([O])c1 | 278